Computed bond strengths (gas phase, 298.15 K, from a machine-learned potential, ±0.4 kcal/mol)

**CC(N)CC[N+](=O)[O-]**

| bond | radicals formed | bond dissociation enthalpy (kcal/mol) |
| --- | --- | --- |
| C-N | [CH2]CC(C)N + O=[N+][O-] | 62.9 |
| C-C | [CH3] + N[CH]CC[N+](=O)[O-] | 83.8 |
| C-C | C[CH]N + [CH2]C[N+](=O)[O-] | 85.4 |
| C-N | C[CH]CC[N+](=O)[O-] + [NH2] | 87.4 |
| C-H | C[C](N)CC[N+](=O)[O-] + [H] | 91.6 |
| C-C | [CH2]C(C)N + [CH2][N+](=O)[O-] | 92.6 |
| C-H | CC(N)C[CH][N+](=O)[O-] + [H] | 97.1 |
| C-H | CC(N)[CH]C[N+](=O)[O-] + [H] | 99.9 |
| N-H | CC([NH])CC[N+](=O)[O-] + [H] | 100.8 |
| C-H | [CH2]C(N)CC[N+](=O)[O-] + [H] | 102.6 |

**CC(O)CCCN**

| bond | radicals formed | bond dissociation enthalpy (kcal/mol) |
| --- | --- | --- |
| C-C | [CH2]CC(C)O + [CH2]N | 84.2 |
| C-C | [CH3] + NCCC[CH]O | 85.1 |
| C-N | [CH2]CCC(C)O + [NH2] | 88.8 |
| C-C | C[CH]O + [CH2]CCN | 89.1 |
| C-C | [CH2]C(C)O + [CH2]CN | 92.9 |
| C-H | CC(O)CC[CH]N + [H] | 93.9 |
| C-H | C[C](O)CCCN + [H] | 94.2 |
| C-O | C[CH]CCCN + [OH] | 98.7 |
| C-H | CC(O)C[CH]CN + [H] | 98.8 |
| C-H | CC(O)[CH]CCN + [H] | 99.7 |
| N-H | CC(O)CCC[NH] + [H] | 100.2 |
| C-H | [CH2]C(O)CCCN + [H] | 102.6 |
| O-H | CC([O])CCCN + [H] | 108.5 |